**Computed tautomers (gas phase, 298.15 K, ±0.014 to 0.03 eV)**

tautomer A	tautomer B	ΔH (A to B) (eV)	ΔG (A to B) (eV)
CC(=O)OC(=O)CN(C)C	C=C(O)OC(O)=CN(C)C	1.785	1.779
CC(=O)OC(=O)CN(C)C	C=C(O)OC(=O)CN(C)C	0.889	0.916
CC(=O)OC(=O)CN(C)C	CC(=O)OC(O)=CN(C)C	0.706	0.685
CC(=O)OC(=O)CS(C)(=O)=O	C=C(O)OC(O)=CS(C)(=O)=O	1.552	1.568
CC(=O)OC(=O)CS(C)(=O)=O	C=C(O)OC(=O)CS(C)(=O)=O	0.842	0.862
CC(=O)OC(=O)CS(C)(=O)=O	CC(=O)OC(O)=CS(C)(=O)=O	0.487	0.487
CC(=O)OC(=O)Cc1ccc(C(F)(F)F)cc1	C=C(O)OC(=O)Cc1ccc(C(F)(F)F)cc1	0.826	0.861
CC(=O)OC(=O)Cc1ccc(C(F)(F)F)cc1	C=C(O)OC(O)=Cc1ccc(C(F)(F)F)cc1	1.719	1.743
CC(=O)OC(=O)Cc1ccc(C(F)(F)F)cc1	CC(=O)OC(O)=Cc1ccc(C(F)(F)F)cc1	0.573	0.575
CC(=O)OC(=O)Cc1cccs1	C=C(O)OC(O)=Cc1cccs1	1.693	1.718
CC(=O)OC(=O)Cc1cccs1	CC(=O)OC(O)=Cc1cccs1	0.578	0.580
CC(=O)OC(=O)Cc1cccs1	C=C(O)OC(=O)Cc1cccs1	0.844	0.876
acetic anhydride (CC(=O)OC(C)=O)	C=C(O)OC(=C)O	1.901	1.952
acetic anhydride (CC(=O)OC(C)=O)	C=C(O)OC(C)=O	0.760	0.789
CC(=O)OCC(=O)C(C)=O	C=C(O)OC=C(O)C(=C)O	1.916	1.954
CC(=O)OCC(=O)C(C)=O	C=C(O)OC=C(O)C(C)=O	1.236	1.264
CC(=O)OCC(=O)C(C)=O	C=C(O)C(O)=COC(C)=O	0.715	0.732
CC(=O)OCC(=O)C(C)=O	CC(=O)OC=C(O)C(C)=O	0.085	0.093